Calculated conformers (isolated molecules, atoms numbered as in the SMILES, hydrogens last, machine-learned potential, ±0.4 kJ/mol)

O=C(O)CNc1ccccc1:

| conformer | shape | energy above the lowest (kJ/mol) |
| --- | --- | --- |
| 1 | O1-C2-O3-H12 -1°; O1-C2-C4-N5 -11°; C2-C4-N5-C6 162°; C4-N5-C6-C7 19° | 0.0 |
| 2 | O1-C2-O3-H12 178°; O1-C2-C4-N5 -165°; C2-C4-N5-C6 89°; C4-N5-C6-C7 158° | 4.7 |
| 3 | O1-C2-O3-H12 -2°; O1-C2-C4-N5 146°; C2-C4-N5-C6 -59°; C4-N5-C6-C7 164° | 5.6 |
| 4 | O1-C2-O3-H12 -1°; O1-C2-C4-N5 158°; C2-C4-N5-C6 169°; C4-N5-C6-C7 -164° | 9.3 |

O=C(O)CNc1ccncc1:

| conformer | shape | energy above the lowest (kJ/mol) |
| --- | --- | --- |
| 1 | O1-C2-O3-H12 1°; O1-C2-C4-N5 8°; C2-C4-N5-C6 -166°; C4-N5-C6-C7 -15° | 0.0 |
| 2 | O1-C2-O3-H12 1°; O1-C2-C4-N5 18°; C2-C4-N5-C6 66°; C4-N5-C6-C7 -164° | 5.2 |
| 3 | O1-C2-O3-H12 2°; O1-C2-C4-N5 -148°; C2-C4-N5-C6 60°; C4-N5-C6-C7 18° | 7.0 |
| 4 | O1-C2-O3-H12 0°; O1-C2-C4-N5 -162°; C2-C4-N5-C6 -170°; C4-N5-C6-C7 -16° | 10.3 |
| 5 | O1-C2-O3-H12 178°; O1-C2-C4-N5 -165°; C2-C4-N5-C6 88°; C4-N5-C6-C7 159° | 10.8 |

C#C[C@@H](N)C(=O)O:

| conformer | shape | energy above the lowest (kJ/mol) |
| --- | --- | --- |
| 1 | C2-C3-N4-H10 -42°; C2-C3-C5-O6 -99°; C3-C5-O7-H12 -177° | 0.0 |
| 2 | C2-C3-N4-H10 -85°; C2-C3-C5-O6 39°; C3-C5-O7-H12 4°; hydrogen bond O7-H···N4 1.91 Å | 0.3 |
| 3 | C2-C3-N4-H10 53°; C2-C3-C5-O6 -120°; C3-C5-O7-H12 180° | 1.3 |
| 4 | C2-C3-N4-H10 -145°; C2-C3-C5-O6 76°; C3-C5-O7-H12 -4°; hydrogen bond O7-H···N4 1.92 Å | 1.4 |
| 5 | C2-C3-N4-H10 -72°; C2-C3-C5-O6 -146°; C3-C5-O7-H12 177° | 7.3 |

C#C[C@@H](NC(C)=O)C(=O)O:

| conformer | shape | energy above the lowest (kJ/mol) |
| --- | --- | --- |
| 1 | C2-C3-N4-C5 -156°; C3-N4-C5-C6 175°; C2-C3-C8-O9 -5°; C3-C8-O10-H17 2°; hydrogen bond O10-H···O7 1.75 Å | 0.0 |
| 2 | C2-C3-N4-C5 -171°; C3-N4-C5-C6 -169°; C2-C3-C8-O9 -102°; C3-C8-O10-H17 -179° | 0.4 |
| 3 | C2-C3-N4-C5 54°; C3-N4-C5-C6 -170°; C2-C3-C8-O9 113°; C3-C8-O10-H17 -4°; hydrogen bond O10-H···O7 1.70 Å | 5.3 |
| 4 | C2-C3-N4-C5 -177°; C3-N4-C5-C6 -174°; C2-C3-C8-O9 85°; C3-C8-O10-H17 179° | 6.2 |
| 5 | C2-C3-N4-C5 -85°; C3-N4-C5-C6 -170°; C2-C3-C8-O9 -143°; C3-C8-O10-H17 -12° | 11.6 |

C#C[C@@H](NC(F)(F)F)C(=O)O:

| conformer | shape | energy above the lowest (kJ/mol) |
| --- | --- | --- |
| 1 | C2-C3-N4-C5 -153°; C3-N4-C5-F6 69°; C2-C3-C9-O10 -99°; C3-C9-O11-H15 -177° | 0.0 |
| 2 | C2-C3-N4-C5 -165°; C3-N4-C5-F6 -51°; C2-C3-C9-O10 96°; C3-C9-O11-H15 179° | 5.3 |
| 3 | C2-C3-N4-C5 -78°; C3-N4-C5-F6 -60°; C2-C3-C9-O10 103°; C3-C9-O11-H15 179° | 7.3 |
| 4 | C2-C3-N4-C5 -143°; C3-N4-C5-F6 60°; C2-C3-C9-O10 76°; C3-C9-O11-H15 -5°; hydrogen bond O11-H···N4 2.03 Å | 9.7 |

C#C[C@@H](NP(C)C)C(=O)O:

| conformer | shape | energy above the lowest (kJ/mol) |
| --- | --- | --- |
| 1 | C2-C3-N4-P5 -159°; C3-N4-P5-C6 -106°; C2-C3-C8-O9 -110°; C3-C8-O10-H20 -179° | 0.0 |
| 2 | C2-C3-N4-P5 -71°; C3-N4-P5-C6 -162°; C2-C3-C8-O9 -100°; C3-C8-O10-H20 -177° | 0.3 |
| 3 | C2-C3-N4-P5 -155°; C3-N4-P5-C6 66°; C2-C3-C8-O9 -103°; C3-C8-O10-H20 -177° | 1.0 |
| 4 | C2-C3-N4-P5 -83°; C3-N4-P5-C6 -61°; C2-C3-C8-O9 -98°; C3-C8-O10-H20 -177° | 3.1 |
| 5 | C2-C3-N4-P5 -160°; C3-N4-P5-C6 167°; C2-C3-C8-O9 110°; C3-C8-O10-H20 -180° | 6.2 |